# Conformers of CCOc1cc(SCc2ccccc2)c(C(C)=O)c2nnncc12 (calculated, gas phase, atoms numbered as in the SMILES, hydrogens last, ±0.1 kcal/mol)

{"conformer": "1", "shape": "C1-C2-O3-C4 -82°; C2-O3-C4-C5 4°; C5-C6-S7-C8 -95°; C6-S7-C8-C9 47°; S7-C8-C9-C10 -101°", "relative_energy_kcal_per_mol": 0.00}
{"conformer": "2", "shape": "C1-C2-O3-C4 180°; C2-O3-C4-C5 0°; C5-C6-S7-C8 -64°; C6-S7-C8-C9 -66°; S7-C8-C9-C10 94°", "relative_energy_kcal_per_mol": 1.28}
{"conformer": "3", "shape": "C1-C2-O3-C4 -180°; C2-O3-C4-C5 0°; C5-C6-S7-C8 100°; C6-S7-C8-C9 167°; S7-C8-C9-C10 -86°", "relative_energy_kcal_per_mol": 2.09}
{"conformer": "4", "shape": "C1-C2-O3-C4 -78°; C2-O3-C4-C5 -3°; C5-C6-S7-C8 -64°; C6-S7-C8-C9 -66°; S7-C8-C9-C10 -83°", "relative_energy_kcal_per_mol": 2.37}